Bonds broken and formed, calculated (isolated molecules, 298.15 K, bond dissociation enthalpies in kcal/mol, ±0.7 kcal/mol):

CC(=O)Nc1ccnc(Cc2ccccc2)n1 + ClCl -> CC(=O)Nc1ccnc(CCl)n1 + Clc1ccccc1
Broken: C-C in CC(=O)Nc1ccnc(Cc2ccccc2)n1 93.6, Cl-Cl in ClCl 57.8
Formed: C-Cl in CC(=O)Nc1ccnc(CCl)n1 72.9, C-Cl in Clc1ccccc1 96.9
ΔH = 151.4 - 169.8 = -18.4 kcal/mol